Calculated bonds broken and formed (gas phase, 298.15 K, bond dissociation enthalpies in kJ/mol, from a machine-learned potential, ±2 kJ/mol):

NC(=O)CCCCC[N+](=O)[O-] + N -> NCCCCC[N+](=O)[O-] + NC=O; broken C-C in NC(=O)CCCCC[N+](=O)[O-] 370.7, N-H in N 448.6; formed C-N in NCCCCC[N+](=O)[O-] 359.3, C-H in NC=O 392.6; ΔH 819.3 - 751.9 = 67.4 kJ/mol